Calculated reaction enthalpies from bond strengths (isolated molecules, 298.15 K, bond dissociation enthalpies in kcal/mol, ±0.6 kcal/mol)

O=C(C=CCO)Cc1ccccc1 + Br (hydrogen bromide) -> O=C(Br)C=CCO + Cc1ccccc1 (toluene): ΔH 0.1 kcal/mol
  broken: C-C in O=C(C=CCO)Cc1ccccc1 71.5, Br-H in Br (hydrogen bromide) 87.2
  formed: C-Br in O=C(Br)C=CCO 69.1, C-H in Cc1ccccc1 (toluene) 89.5